Reaction energies (calculated, isolated molecules, 298.15 K, from a machine-learned potential, ±0.9 kcal/mol)

{"reaction": "CC(=O)Nc1cc(F)oc1-c1ccccc1 + O[N+](=O)[O-] ⇌ CC(=O)Nc1cc(F)oc1-c1ccc([N+](=O)[O-])cc1 + O", "type": "nitration of the aromatic ring with nitric acid", "reaction_enthalpy_kcal_per_mol": -30.3}
{"reaction": "CC(=O)Nc1cc(F)oc1-c1ccccc1 + ClCl ⇌ CC(=O)Nc1cc(F)oc1-c1ccc(Cl)cc1 + Cl", "type": "chlorination of the aromatic ring", "reaction_enthalpy_kcal_per_mol": -29.1}
{"reaction": "CC(=O)Nc1cc(F)oc1-c1ccccc1 + O ⇌ CC(=O)O + Nc1cc(F)oc1-c1ccccc1", "type": "hydrolysis of the C(=O)-N bond", "reaction_enthalpy_kcal_per_mol": 2.2}
{"reaction": "CC(=O)Nc1cc(F)oc1-c1ccccc1 + ClCl ⇌ O=C(CCl)Nc1cc(F)oc1-c1ccccc1 + Cl", "type": "chlorination of a saturated carbon", "reaction_enthalpy_kcal_per_mol": -27.0}
{"reaction": "CC(=O)Nc1cc(F)oc1-c1ccccc1 + C ⇌ CC + O=CNc1cc(F)oc1-c1ccccc1", "type": "exchange of groups with methane", "reaction_enthalpy_kcal_per_mol": 9.0}
{"reaction": "CC(=O)Nc1cc(F)oc1-c1ccccc1 + ClCl ⇌ CC(=O)Nc1c(-c2ccccc2)oc(F)c1Cl + Cl", "type": "chlorination of the aromatic ring", "reaction_enthalpy_kcal_per_mol": -23.3}
{"reaction": "CC(=O)Nc1cc(F)oc1-c1ccccc1 + O[N+](=O)[O-] ⇌ CC(=O)Nc1cc(F)oc1-c1ccccc1[N+](=O)[O-] + O", "type": "nitration of the aromatic ring with nitric acid", "reaction_enthalpy_kcal_per_mol": -25.8}
{"reaction": "CC(=O)Nc1cc(N)oc1OC(C)=O + C ⇌ CC + CC(=O)Nc1cc(N)oc1OC=O", "type": "exchange of groups with methane", "reaction_enthalpy_kcal_per_mol": 10.7}
{"reaction": "CC(=O)Nc1cc(N)oc1OC(C)=O + ClCl ⇌ CC(=O)Oc1oc(N)cc1NC(=O)CCl + Cl", "type": "chlorination of a saturated carbon", "reaction_enthalpy_kcal_per_mol": -26.0}
{"reaction": "CC(=O)Nc1cc(N)oc1OC(C)=O + ClCl ⇌ CC(=O)Nc1cc(N)oc1OC(=O)CCl + Cl", "type": "chlorination of a saturated carbon", "reaction_enthalpy_kcal_per_mol": -22.6}
{"reaction": "CC(=O)Nc1cc(N)oc1OC(C)=O + O ⇌ CC(=O)Nc1cc(N)oc1O + CC(=O)O", "type": "hydrolysis of the C(=O)-O bond", "reaction_enthalpy_kcal_per_mol": -6.1}
{"reaction": "CC(=O)Nc1cc(N)oc1OC(C)=O + O[N+](=O)[O-] ⇌ CC(=O)Nc1c(OC(C)=O)oc(N)c1[N+](=O)[O-] + O", "type": "nitration of the aromatic ring with nitric acid", "reaction_enthalpy_kcal_per_mol": -35.8}
{"reaction": "CC(=O)Nc1cc(N)oc1OC(C)=O + ClCl ⇌ CC(=O)Nc1c(OC(C)=O)oc(N)c1Cl + Cl", "type": "chlorination of the aromatic ring", "reaction_enthalpy_kcal_per_mol": -27.0}
{"reaction": "CC(=O)Nc1cc(N)oc1OC(C)=O + O ⇌ CC(=O)O + CC(=O)Oc1oc(N)cc1N", "type": "hydrolysis of the C(=O)-N bond", "reaction_enthalpy_kcal_per_mol": 4.0}